Calculated enthalpies of homolysis (isolated molecules, 298.15 K, ±0.02 eV)

**CCN1CC([N+](=O)[O-])CC1=O**

bond	radicals formed	enthalpy of homolysis (eV)
C-N	CCN1C[CH]CC1=O + O=[N+][O-]	2.525
C-C	methyl radical ([CH3]) + [CH2]N1CC([N+](=O)[O-])CC1=O	3.623
C-H	CCN1[CH]C([N+](=O)[O-])CC1=O + hydrogen atom ([H])	3.889
C-H	C[CH]N1CC([N+](=O)[O-])CC1=O + hydrogen atom ([H])	4.031
C-H	CCN1C[C]([N+](=O)[O-])CC1=O + hydrogen atom ([H])	4.048
C-N	ethyl radical ([CH2]C) + O=C1CC([N+](=O)[O-])C[N]1	4.116
C-H	CCN1CC([N+](=O)[O-])[CH]C1=O + hydrogen atom ([H])	4.184
C-H	[CH2]CN1CC([N+](=O)[O-])CC1=O + hydrogen atom ([H])	4.420

**CCNc1cccc(Cc2ccccc2)c1**

bond	radicals formed	enthalpy of homolysis (eV)
C-N	ethyl radical ([CH2]C) + [NH]c1cccc(Cc2ccccc2)c1	3.160
C-C	methyl radical ([CH3]) + [CH2]Nc1cccc(Cc2ccccc2)c1	3.526
C-H	CCNc1cccc([CH]c2ccccc2)c1 + hydrogen atom ([H])	3.619
N-H	CC[N]c1cccc(Cc2ccccc2)c1 + hydrogen atom ([H])	3.836
C-C	CCNc1c[c]ccc1 + benzyl radical ([CH2]c1ccccc1)	3.929
C-H	C[CH]Nc1cccc(Cc2ccccc2)c1 + hydrogen atom ([H])	3.944
C-C	[CH2]c1cccc(NCC)c1 + phenyl radical ([c]1ccccc1)	3.957
C-N	CC[NH] + [c]1cccc(Cc2ccccc2)c1	4.364
C-H	[CH2]CNc1cccc(Cc2ccccc2)c1 + hydrogen atom ([H])	4.422
C-H	CCNc1c[c]cc(Cc2ccccc2)c1 + hydrogen atom ([H])	4.868
C-H	CCNc1cccc(Cc2c[c]ccc2)c1 + hydrogen atom ([H])	4.873
C-H	CCNc1cccc(Cc2[c]cccc2)c1 + hydrogen atom ([H])	4.880
C-H	CCNc1cccc(Cc2cc[c]cc2)c1 + hydrogen atom ([H])	4.891
C-H	CCNc1[c]c(Cc2ccccc2)ccc1 + hydrogen atom ([H])	4.898
C-H	CCNc1[c]ccc(Cc2ccccc2)c1 + hydrogen atom ([H])	4.913
C-H	CCNc1cc[c]c(Cc2ccccc2)c1 + hydrogen atom ([H])	4.931

**CC(=O)CC=CC(=O)CBr**

bond	radicals formed	enthalpy of homolysis (eV)
C-Br	[CH2]C(=O)C=CCC(C)=O + bromine atom ([Br])	2.728
C-C	acetyl radical (C[C]=O) + [CH2]C=CC(=O)CBr	2.836
C-H	CC(=O)[CH]C=CC(=O)CBr + hydrogen atom ([H])	3.497
C-C	CC(=O)CC=C[C]=O + [CH2]Br	3.522
C-C	methyl radical ([CH3]) + O=[C]CC=CC(=O)CBr	3.702
C-H	CC(=O)CC=CC(=O)[CH]Br + hydrogen atom ([H])	3.993
C-C	[CH2]C(C)=O + [CH]=CC(=O)CBr	4.160
C-C	[CH]=CCC(C)=O + O=[C]CBr	4.170
C-H	[CH2]C(=O)CC=CC(=O)CBr + hydrogen atom ([H])	4.183
C-H	CC(=O)C[C]=CC(=O)CBr + hydrogen atom ([H])	4.690
C-H	CC(=O)CC=[C]C(=O)CBr + hydrogen atom ([H])	4.710

**C#Cc1ccc(C)s1**

bond	radicals formed	enthalpy of homolysis (eV)
C-H	C#Cc1ccc([CH2])s1 + hydrogen atom ([H])	3.716
C-C	C#Cc1cc[c]s1 + methyl radical ([CH3])	4.697
C-H	C#Cc1c[c]c(C)s1 + hydrogen atom ([H])	5.011
C-H	C#Cc1[c]cc(C)s1 + hydrogen atom ([H])	5.043
C-H	[C]#Cc1ccc(C)s1 + hydrogen atom ([H])	5.422
C-C	[C]#C + Cc1cc[c]s1	6.265

**C=C(C1CC1)S(C)=O**

bond	radicals formed	enthalpy of homolysis (eV)
C-S	C=C([S]=O)C1CC1 + methyl radical ([CH3])	2.238
C-S	C=[C]C1CC1 + C[S]=O	2.667
C-H	C=C([C]1CC1)S(C)=O + hydrogen atom ([H])	4.163
C-H	[CH2]S(=O)C(=C)C1CC1 + hydrogen atom ([H])	4.409
C-C	C=[C]S(C)=O + [CH]1CC1	4.735
C-H	C=C(C1[CH]C1)S(C)=O + hydrogen atom ([H])	4.735
C-H	[CH]=C(C1CC1)S(C)=O + hydrogen atom ([H])	4.815

**CCC(=Nc1cccnc1)c1nnnn1C(C)C**

bond	radicals formed	enthalpy of homolysis (eV)
C-C	methyl radical ([CH3]) + [CH2]C(=Nc1cccnc1)c1nnnn1C(C)C	3.434
C-C	C[CH]n1nnnc1C(CC)=Nc1cccnc1 + methyl radical ([CH3])	3.658
C-H	C[CH]C(=Nc1cccnc1)c1nnnn1C(C)C + hydrogen atom ([H])	3.737
C-N	CCC(=[N])c1nnnn1C(C)C + [c]1cccnc1	3.986
C-C	ethyl radical ([CH2]C) + CC(C)n1nnnc1[C]=Nc1cccnc1	4.000
C-N	CCC(=Nc1cccnc1)C1=NN=N[N]1 + isopropyl radical (C[CH]C)	4.161
C-H	CCC(=Nc1cccnc1)c1nnnn1[C](C)C + hydrogen atom ([H])	4.185
C-H	[CH2]CC(=Nc1cccnc1)c1nnnn1C(C)C + hydrogen atom ([H])	4.410
C-H	[CH2]C(C)n1nnnc1C(CC)=Nc1cccnc1 + hydrogen atom ([H])	4.493
C-H	CCC(=Nc1[c]nccc1)c1nnnn1C(C)C + hydrogen atom ([H])	4.626
C-H	CCC(=Nc1cc[c]nc1)c1nnnn1C(C)C + hydrogen atom ([H])	4.690
C-H	CCC(=Nc1[c]ccnc1)c1nnnn1C(C)C + hydrogen atom ([H])	4.879
C-C	CC[C]=Nc1cccnc1 + CC(C)n1[c]nnn1	4.897
C-H	CCC(=Nc1c[c]cnc1)c1nnnn1C(C)C + hydrogen atom ([H])	4.902